Bonds broken and formed, computed (isolated molecules, 298.15 K, bond dissociation enthalpies in kJ/mol, ±3 kJ/mol):

CS(=O)Cc1ccc([N+](=O)[O-])cc1 + chlorine, ClCl → CS(=O)Cc1ccc([N+](=O)[O-])c(Cl)c1 + hydrogen chloride, Cl; broken C-H in CS(=O)Cc1ccc([N+](=O)[O-])cc1 484, Cl-Cl in chlorine, ClCl 242; formed C-Cl in CS(=O)Cc1ccc([N+](=O)[O-])c(Cl)c1 387, H-Cl in hydrogen chloride, Cl 431; ΔH 726 - 818 = -92 kJ/mol